# Calculated proton affinities (gas phase, 298.15 K, ±0.4 kcal/mol)

## COCN=C=S

ion formed: atom, proton affinity (kcal/mol)
COC[NH+]=C=S: N, 192.6
COCN=C=[SH+]: S, 187.8
C[OH+]CN=C=S: O, 184.4

## CS(=O)(=O)CN=C=S

CS(=O)(=O)C[NH+]=C=S: N, 187.7
CS(=O)(=[OH+])CN=C=S: O, 187.6
CS(=O)(=O)CN=C=[SH+]: S, 182.7